Bond lengths and angles of CN[C@@H]1CC[C@](C)(N)[C@H](C(N)=O)C1 (calculated, isolated molecules, atoms numbered as in the SMILES, hydrogens last)

bond: length (Å)
C1-N2: 1.457
N2-C3: 1.456
C3-C4: 1.522
C4-C5: 1.524
C5-C6: 1.536
C6-C7: 1.521
C6-N8: 1.475
C6-C9: 1.541
C9-C10: 1.524
C10-N11: 1.353
C10=O12: 1.220
C9-C13: 1.533
C13-C3: 1.525

angle: value (degrees)
C1-N2-C3: 113.8
N2-C3-C4: 109.1
N2-C3-C13: 110.8
C4-C3-C13: 110.3
C3-C4-C5: 112.0
C4-C5-C6: 112.8
C5-C6-C7: 109.5
C5-C6-N8: 112.0
C5-C6-C9: 107.2
C7-C6-N8: 107.4
C7-C6-C9: 110.4
N8-C6-C9: 110.4
C6-C9-C10: 117.1
C6-C9-C13: 111.7